Calculated bond strengths (isolated molecules, 298.15 K, some bonds left out, machine-learned potential, ±0.02 eV)

**COC1CCOC2SCCCC12C(=O)c1nnccc1S(N)(=O)=O**

| bond | radicals formed | bond dissociation enthalpy (eV) |
| --- | --- | --- |
| C-S | COC1CCOC2SCCCC12C(=O)c1[c]ccnn1 + N[S](=O)=O | 3.575 |
| N-S | COC1CCOC2SCCCC12C(=O)c1nnccc1[S](=O)=O + [NH2] | 3.614 |
| C-C | COC1CCOC2SCCC[C]12 + NS(=O)(=O)c1ccnnc1[C]=O | 3.695 |
| C-O | [CH3] + NS(=O)(=O)c1ccnnc1C(=O)C12CCCSC1OCCC2[O] | 3.779 |
| C-O | C[O] + NS(=O)(=O)c1ccnnc1C(=O)C12[CH]CCOC1SCCC2 | 3.793 |
| C-C | COC1CCOC2SCCCC12[C]=O + NS(=O)(=O)c1[c]nncc1 | 4.078 |
| C-H | COC1CCO[C]2SCCCC21C(=O)c1nnccc1S(N)(=O)=O + [H] | 4.125 |
| C-H | COC1CCOC2S[CH]CCC12C(=O)c1nnccc1S(N)(=O)=O + [H] | 4.153 |
| C-H | CO[C]1CCOC2SCCCC12C(=O)c1nnccc1S(N)(=O)=O + [H] | 4.224 |
| C-H | [CH2]OC1CCOC2SCCCC12C(=O)c1nnccc1S(N)(=O)=O + [H] | 4.343 |
| C-H | COC1C[CH]OC2SCCCC12C(=O)c1nnccc1S(N)(=O)=O + [H] | 4.367 |
| C-H | COC1CCOC2SC[CH]CC12C(=O)c1nnccc1S(N)(=O)=O + [H] | 4.381 |
| C-H | COC1CCOC2SCC[CH]C12C(=O)c1nnccc1S(N)(=O)=O + [H] | 4.446 |
| C-H | COC1[CH]COC2SCCCC12C(=O)c1nnccc1S(N)(=O)=O + [H] | 4.515 |
| N-H | COC1CCOC2SCCCC12C(=O)c1nnccc1S([NH])(=O)=O + [H] | 4.854 |
| C-H | COC1CCOC2SCCCC12C(=O)c1nn[c]cc1S(N)(=O)=O + [H] | 4.925 |
| C-H | COC1CCOC2SCCCC12C(=O)c1nnc[c]c1S(N)(=O)=O + [H] | 5.090 |

**COC1CCS1**

| bond | radicals formed | bond dissociation enthalpy (eV) |
| --- | --- | --- |
| C-O | C[O] + [CH]1CCS1 | 3.644 |
| C-H | CO[C]1CCS1 + [H] | 4.019 |
| C-H | COC1C[CH]S1 + [H] | 4.085 |
| C-H | [CH2]OC1CCS1 + [H] | 4.227 |
| C-H | COC1[CH]CS1 + [H] | 4.357 |

**COC1CCSC(O)C1**

| bond | radicals formed | bond dissociation enthalpy (eV) |
| --- | --- | --- |
| C-O | [CH3] + [O]C1CCSC(O)C1 | 3.629 |
| C-O | C[O] + OC1C[CH]CCS1 | 3.771 |
| C-O | COC1C[CH]SCC1 + [OH] | 3.936 |
| C-H | COC1CCS[C](O)C1 + [H] | 4.011 |
| C-H | COC1C[CH]SC(O)C1 + [H] | 4.045 |
| C-H | CO[C]1CCSC(O)C1 + [H] | 4.136 |
| C-H | [CH2]OC1CCSC(O)C1 + [H] | 4.158 |
| C-H | COC1[CH]CSC(O)C1 + [H] | 4.248 |
| C-H | COC1[CH]C(O)SCC1 + [H] | 4.318 |
| O-H | COC1CCSC([O])C1 + [H] | 4.486 |

**COC1CCSC(S)C1**

| bond | radicals formed | bond dissociation enthalpy (eV) |
| --- | --- | --- |
| C-S | COC1C[CH]SCC1 + [SH] | 2.955 |
| C-O | [CH3] + [O]C1CCSC(S)C1 | 3.672 |
| S-H | COC1CCSC([S])C1 + [H] | 3.723 |
| C-O | C[O] + SC1C[CH]CCS1 | 3.758 |
| C-H | COC1CCS[C](S)C1 + [H] | 3.867 |
| C-H | COC1C[CH]SC(S)C1 + [H] | 4.069 |
| C-H | CO[C]1CCSC(S)C1 + [H] | 4.131 |
| C-H | [CH2]OC1CCSC(S)C1 + [H] | 4.145 |
| C-H | COC1[CH]C(S)SCC1 + [H] | 4.291 |
| C-H | COC1[CH]CSC(S)C1 + [H] | 4.304 |

**COC1CCSC1C**

| bond | radicals formed | bond dissociation enthalpy (eV) |
| --- | --- | --- |
| C-C | COC1[CH]SCC1 + [CH3] | 3.470 |
| C-O | [CH3] + CC1SCCC1[O] | 3.647 |
| C-O | C[O] + CC1[CH]CCS1 | 3.711 |
| C-H | COC1CCS[C]1C + [H] | 3.906 |
| C-H | COC1C[CH]SC1C + [H] | 3.980 |
| C-H | [CH2]OC1CCSC1C + [H] | 4.169 |
| C-H | CO[C]1CCSC1C + [H] | 4.192 |
| C-H | COC1[CH]CSC1C + [H] | 4.310 |
| C-H | [CH2]C1SCCC1OC + [H] | 4.369 |

**COC1CCSCC1**

| bond | radicals formed | bond dissociation enthalpy (eV) |
| --- | --- | --- |
| C-O | [CH3] + [O]C1CCSCC1 | 3.647 |
| C-O | C[O] + [CH]1CCSCC1 | 3.748 |
| C-H | COC1C[CH]SCC1 + [H] | 4.043 |
| C-H | CO[C]1CCSCC1 + [H] | 4.129 |
| C-H | [CH2]OC1CCSCC1 + [H] | 4.141 |
| C-H | COC1[CH]CSCC1 + [H] | 4.266 |